Computed binding of pairs of molecules (isolated molecules, best geometry found, against the relaxed molecules far apart, machine-learned potential, ±0.4 kJ/mol):

pair: interaction energy (kJ/mol), closest contact
Cc1cnco1 with CF (fluoromethane): -14, H···F 2.39 Å

16
Cc1cnco1 and CF, interaction energy -14 kJ/mol
C -1.994 1.131 -1.728
C -0.911 1.119 -0.720
C -0.304 0.164 0.017
N 0.679 0.751 0.815
C 0.611 2.002 0.520
O -0.325 2.319 -0.402
H -1.634 1.507 -2.684
H -2.362 0.118 -1.870
H -2.823 1.760 -1.405
H -0.491 -0.894 0.038
H 1.197 2.812 0.914
C 1.733 -2.535 1.333
F 0.539 -2.933 0.741
H 2.544 -2.747 0.641
H 1.679 -1.470 1.541
H 1.864 -3.104 2.250